**Computed proton affinities (gas phase, 298.15 K, from a machine-learned potential, ±0.02 eV)**

C#Cc1nc(C(=O)OC)cs1

{"ion_formed": "C#Cc1[nH+]c(C(=O)OC)cs1", "atom": "N", "proton_affinity_ev": 9.484}
{"ion_formed": "C#Cc1nc(C(=[OH+])OC)cs1", "atom": "O", "proton_affinity_ev": 9.043}
{"ion_formed": "C#Cc1nc(C(=O)[OH+]C)cs1", "atom": "O", "proton_affinity_ev": 8.261}

c1cc2c(cn1)CSCC2

{"ion_formed": "c1cc2c(c[nH+]1)CSCC2", "atom": "N", "proton_affinity_ev": 9.843}
{"ion_formed": "c1cc2c(cn1)C[SH+]CC2", "atom": "S", "proton_affinity_ev": 8.654}

COC(=O)CNS(=O)(=O)c1cccc(SC)c1

{"ion_formed": "COC(=[OH+])CNS(=O)(=O)c1cccc(SC)c1", "atom": "O", "proton_affinity_ev": 9.037}
{"ion_formed": "COC(=O)CNS(=O)(=[OH+])c1cccc(SC)c1", "atom": "O", "proton_affinity_ev": 9.003}
{"ion_formed": "COC(=O)CNS(=O)(=O)c1cccc([SH+]C)c1", "atom": "S", "proton_affinity_ev": 8.662}

C=CCN=CCC(=O)O

{"ion_formed": "C=CC[NH+]=CCC(=O)O", "atom": "N", "proton_affinity_ev": 9.808}